Calculated geometry (gas phase, Å, at the energy minimum)

**C[C@]12CC[C@H](C(=O)O)[C@H](S)C[C@]1(NO)CCO2, C11H19NO4S**

Rotational constants (GHz): 0.709, 0.310, 0.297

36
C11H19NO4S
H -0.779 3.573 -1.718
H 0.111 2.942 0.458
H -2.665 0.589 0.909
H 1.955 -1.580 3.027
C -0.820 2.525 -2.020
H 0.966 1.536 -2.845
C -0.031 -1.684 0.926
C 0.258 0.614 -1.011
O -0.316 -3.122 2.862
H -1.897 -1.462 1.925
S 2.075 -0.445 2.326
C -1.823 0.071 0.446
H 2.017 -1.816 0.383
H 0.868 -1.687 -2.805
H 0.993 -4.591 1.753
H -1.064 -0.150 -2.329
C -0.495 2.144 0.885
H -0.322 -2.031 -0.067
N -0.247 -0.499 -1.837
H 2.264 -0.057 -0.945
C 0.146 -2.925 1.769
O 0.924 -3.843 1.146
H -0.757 -0.214 2.321
C 0.551 1.843 -1.890
H 1.274 2.497 -1.405
C 1.360 -1.031 0.747
H -2.234 -0.554 -0.346
O -1.719 1.806 -1.168
H 1.835 1.048 0.326
H -1.226 2.476 -3.028
O 0.704 -0.746 -2.891
H -1.389 2.593 1.316
H 0.078 1.677 1.684
C 1.481 0.175 -0.223
C -1.143 -0.807 1.492
C -0.933 1.136 -0.173

**C[C@]12CC[C@H](C(=O)O)[C@@H](S)C[C@]1(NO)CCO2, C11H19NO4S**

Rotational constants (GHz): 0.705, 0.338, 0.275

36
C11H19NO4S
C 1.580 -0.544 -1.891
H 0.935 -1.417 -1.954
H 2.615 -0.881 -1.916
H 0.916 -2.430 1.545
O 2.354 1.293 -0.550
H -0.963 -0.341 -1.822
C 1.380 0.244 -0.597
H -1.784 2.246 1.289
C 0.545 -1.744 0.784
C 1.900 2.336 -1.426
H 2.581 -1.135 0.475
H 0.418 -2.336 -0.125
C -1.761 -0.708 0.150
H -1.968 0.939 -1.218
H 0.121 1.838 -2.597
H 1.402 0.068 -2.774
O -2.403 -3.039 1.580
O -0.971 -2.528 3.219
H 2.421 2.268 -2.383
O -1.082 2.633 0.754
H 1.660 -0.056 1.507
C 0.060 1.044 -0.572
N -0.079 1.606 0.782
C 1.607 -0.660 0.602
C -1.182 0.239 -0.926
H -3.655 -0.847 1.628
C 0.381 2.150 -1.586
H -0.649 -0.419 1.972
C -0.827 -1.218 1.255
S -3.198 0.164 0.880
H 0.775 2.115 0.988
H -0.186 3.047 -1.354
H -1.427 -3.286 3.605
H -2.173 -1.579 -0.358
C -1.508 -2.346 1.995
H 2.163 3.283 -0.959

**C[C@]12CC[C@H](C(=O)O)[C@@H](S)C[C@@]1(NO)CCO2, C11H19NO4S**

Rotational constants (GHz): 0.634, 0.345, 0.275

36
C11H19NO4S
O -1.526 -1.583 -0.723
C 1.121 0.611 3.140
N 0.152 1.508 -1.540
C 1.259 -0.418 -0.564
H 1.754 -1.164 2.203
H 3.333 1.620 1.719
H -2.555 0.500 -2.161
H -0.634 1.817 -2.100
H -0.665 -2.878 -2.036
H -2.043 -1.984 -2.689
C -0.343 -0.885 1.799
H -0.300 -1.853 1.304
C -0.219 -0.787 -2.546
H -0.756 -1.068 2.791
C -2.483 0.603 -1.078
H 2.080 -0.324 -1.274
O 1.085 -0.051 4.314
H -0.685 -0.191 -3.330
O 1.144 1.815 3.083
C -1.151 -1.904 -2.064
C 0.003 0.074 -1.289
C -1.309 -0.191 -0.502
H 1.153 -1.483 -0.347
H 0.720 -1.166 -2.941
C -1.288 0.023 1.013
H -1.087 1.077 1.218
S 3.367 0.709 0.739
H 1.089 1.346 0.638
H -2.307 -0.170 1.352
O 1.261 1.694 -2.438
H -3.403 0.217 -0.644
C 1.574 0.375 0.706
H 1.075 0.623 5.005
H 1.901 2.160 -1.892
H -2.405 1.661 -0.830
C 1.088 -0.333 1.964

**C[C@]12CC[C@H](C=O)[C@H]1CCO2, C9H14O2**

Rotational constants (GHz): 1.800, 0.960, 0.903

25
C9H14O2
H 0.133 0.891 1.495
C -0.565 0.118 -1.545
C -1.417 -0.364 0.638
H -0.202 -0.246 -2.504
H 0.490 2.490 -0.418
H -2.484 -0.919 -1.216
C -1.470 -0.872 -0.817
C -2.364 0.799 0.764
C 0.598 0.350 -0.582
H -3.435 0.534 0.672
C 2.133 -1.044 0.405
H 2.845 -0.292 0.764
H 1.540 1.906 -1.726
C 1.217 1.728 -0.700
H -1.091 1.060 -1.711
H -1.755 -1.133 1.339
H 0.421 -2.089 1.165
H 2.084 1.821 -0.046
O 1.584 -0.660 -0.844
O -2.036 1.951 0.917
C 0.927 -1.136 1.326
H 2.660 -1.984 0.263
H -1.045 -1.874 -0.863
H 1.184 -1.059 2.381
C 0.047 0.025 0.841